Computed geometry and vibrations of C=C(C)[C@@](N)(C#N)CCC#N, C8H11N3 (isolated molecules, Å, at the energy minimum)

Harmonic vibrations (cm^-1): 44, 58, 88, 107, 140, 178, 184, 220, 299, 328, 342, 371, 395, 430, 454, 478, 523, 584, 613, 698, 762, 779, 878, 935, 947, 955, 992, 1021, 1042, 1046, 1075, 1107, 1155, 1225, 1283, 1298, 1316, 1371, 1398, 1422, 1450, 1483, 1490, 1502, 1505, 1659, 1702, 2273, 2299, 3037, 3061, 3078, 3101, 3112, 3131, 3141, 3160, 3255, 3498, 3583
Zero-point energy: 4.901 eV
Entropy at 298.15 K (vibrations below 60 cm^-1 counted as 60): 454.7 J/(mol K)
Rotational constants (GHz): 1.533, 0.702, 0.629

22
C=C(C)[C@@](N)(C#N)CCC#N
C -0.209 -0.630 1.115
H -1.465 -1.248 -0.540
H -1.345 2.380 -1.445
C 0.089 0.905 -0.871
C 0.782 0.233 0.308
N 1.875 -0.622 -0.136
N 1.699 2.096 1.945
N -2.398 -3.240 1.704
H 1.066 -0.236 -2.358
H 0.337 -1.099 1.935
H -0.160 1.018 -2.948
H -0.968 0.007 1.565
C -1.721 -2.570 1.049
H -0.488 2.759 0.054
C -0.928 1.955 -0.536
H 2.362 -0.995 0.669
H 2.547 -0.080 -0.665
C 0.354 0.541 -2.126
H -1.750 1.539 0.051
C 1.280 1.295 1.223
C -0.862 -1.702 0.246
H -0.098 -2.306 -0.240